Bond lengths and angles, computed (isolated molecules, atoms numbered as in the SMILES, hydrogens last)

Cc1ccc(N(S)C(=O)O)cc1

bond     length (Å)
C1-C2    1.502
C2:C3    1.394
C3:C4    1.389
C4:C5    1.388
C5-N6    1.434
N6-S7    1.697
N6-C8    1.378
C8=O9    1.206
C8-O10   1.346
C5:C11   1.389
C11:C12  1.389
C12:C2   1.394

angle      value (degrees)
C1-C2-C3   121.0
C1-C2-C12  120.9
C3-C2-C12  118.2
C2-C3-C4   121.1
C3-C4-C5   119.8
C4-C5-N6   119.6
C4-C5-C11  120.1
N6-C5-C11  120.3
C5-N6-S7   118.8
C5-N6-C8   118.6
S7-N6-C8   122.6
N6-C8-O9   124.2
N6-C8-O10  112.5
O9-C8-O10  123.3

Cc1ccc(NC(=O)O)cc1

bond     length (Å)
C1-C2    1.502
C2:C3    1.392
C3:C4    1.391
C4:C5    1.393
C5-N6    1.406
N6-C7    1.356
C7=O8    1.207
C7-O9    1.358
C5:C10   1.395
C10:C11  1.387
C11:C2   1.394

angle       value (degrees)
C1-C2-C3    121.2
C1-C2-C11   121.1
C3-C2-C11   117.6
C2-C3-C4    122.2
C3-C4-C5    119.2
C4-C5-N6    123.5
C4-C5-C10   119.4
N6-C5-C10   117.1
C5-N6-C7    127.8
N6-C7-O8    127.7
N6-C7-O9    109.2
O8-C7-O9    123.1
C5-C10-C11  120.4
C10-C11-C2  121.1

N#CCN(C(=O)O)c1cccs1

bond     length (Å)
N1#C2    1.156
C2-C3    1.472
C3-N4    1.450
N4-C5    1.371
C5=O6    1.207
C5-O7    1.343
N4-C8    1.409
C8:C9    1.365
C9:C10   1.420
C10:C11  1.366
C11:S12  1.709
S12:C8   1.724

angle        value (degrees)
N1-C2-C3     178.4
C2-C3-N4     111.8
C3-N4-C5     117.5
C3-N4-C8     118.7
C5-N4-C8     123.3
N4-C5-O6     124.3
N4-C5-O7     111.5
O6-C5-O7     124.1
N4-C8-C9     127.5
N4-C8-S12    120.5
C9-C8-S12    112.0
C8-C9-C10    112.0
C9-C10-C11   112.6
C10-C11-S12  112.1

N#CCN(C(=O)O)c1ccncc1

bond     length (Å)
N1#C2    1.156
C2-C3    1.473
C3-N4    1.451
N4-C5    1.374
C5=O6    1.207
C5-O7    1.343
N4-C8    1.419
C8:C9    1.391
C9:C10   1.390
C10:N11  1.333
N11:C12  1.336
C12:C13  1.387
C13:C8   1.392

angle        value (degrees)
N1-C2-C3     178.2
C2-C3-N4     113.0
C3-N4-C5     115.0
C3-N4-C8     118.9
C5-N4-C8     125.4
N4-C5-O6     123.3
N4-C5-O7     113.0
O6-C5-O7     123.7
N4-C8-C9     120.0
N4-C8-C13    121.8
C9-C8-C13    118.2
C8-C9-C10    118.5
C9-C10-N11   124.2
C10-N11-C12  116.4

N#CCN(CC#N)C(=O)O

bond    length (Å)
N1#C2   1.156
C2-C3   1.474
C3-N4   1.446
N4-C5   1.447
C5-C6   1.469
C6#N7   1.156
N4-C8   1.367
C8=O9   1.206
C8-O10  1.347

angle      value (degrees)
N1-C2-C3   177.6
C2-C3-N4   111.7
C3-N4-C5   117.7
C3-N4-C8   123.1
C5-N4-C8   117.8
N4-C5-C6   110.7
C5-C6-N7   177.5
N4-C8-O9   124.7
N4-C8-O10  111.5
O9-C8-O10  123.8

N#CCN(N)C(=O)O

bond   length (Å)
N1#C2  1.156
C2-C3  1.474
C3-N4  1.446
N4-N5  1.407
N4-C6  1.370
C6=O7  1.205
C6-O8  1.349

angle     value (degrees)
N1-C2-C3  178.3
C2-C3-N4  112.1
C3-N4-N5  114.1
C3-N4-C6  121.7
N5-N4-C6  117.5
N4-C6-O7  124.3
N4-C6-O8  111.5
O7-C6-O8  124.2